Conformers of COC[C@H](N=O)c1ccccc1, calculated (gas phase, atoms numbered as in the SMILES, hydrogens last, ±0.4 kJ/mol)

conformer,shape,ΔE (kJ/mol)
1,C1-O2-C3-C4 175°; O2-C3-C4-N5 -66°; C3-C4-N5-O6 127°; C3-C4-C7-C8 60°,0.00
2,C1-O2-C3-C4 -73°; O2-C3-C4-N5 -59°; C3-C4-N5-O6 112°; C3-C4-C7-C8 -112°,3.48
3,C1-O2-C3-C4 101°; O2-C3-C4-N5 -67°; C3-C4-N5-O6 120°; C3-C4-C7-C8 64°,5.98
4,C1-O2-C3-C4 -176°; O2-C3-C4-N5 -170°; C3-C4-N5-O6 -14°; C3-C4-C7-C8 -108°,6.67
5,C1-O2-C3-C4 179°; O2-C3-C4-N5 61°; C3-C4-N5-O6 79°; C3-C4-C7-C8 -106°,7.48